Reaction enthalpies from bond strengths, calculated (isolated molecules, 298.15 K, bond dissociation enthalpies in kcal/mol, ±0.5 kcal/mol)

CC1CCCC(C(N)=O)N1 + ClCl -> NC(=O)Cl + CC1CCCC(Cl)N1
Broken: C-C in CC1CCCC(C(N)=O)N1 81.9, Cl-Cl in ClCl 57.8
Formed: C-Cl in NC(=O)Cl 84.4, C-Cl in CC1CCCC(Cl)N1 83.8
ΔH = 139.7 - 168.2 = -28.5 kcal/mol

O=C(O)C(=O)C1CO1 + BrBr -> O=C(O)Br + O=C(Br)C1CO1
Broken: C-C in O=C(O)C(=O)C1CO1 80.1, Br-Br in BrBr 46.0
Formed: C-Br in O=C(O)Br 68.8, C-Br in O=C(Br)C1CO1 69.2
ΔH = 126.1 - 138.0 = -11.9 kcal/mol